## Calculated electron affinities of radicals (isolated molecules, 298.15 K, ±1.8 kJ/mol)

{"radical": "[CH2]C(=O)NCC(=N)N", "anion": "[CH2-]C(=O)NCC(=N)N", "electron_affinity_kj_per_mol": 193}
{"radical": "CC#CCC([NH])=N", "anion": "CC#CCC(=N)[NH-]", "electron_affinity_kj_per_mol": 201}
{"radical": "CC(=O)[CH]C(=N)N", "anion": "CC(=O)[CH-]C(=N)N", "electron_affinity_kj_per_mol": 232}
{"radical": "[CH2]C(=O)CC(=N)N", "anion": "[CH2-]C(=O)CC(=N)N", "electron_affinity_kj_per_mol": 235}
{"radical": "CC(=O)CC([NH])=N", "anion": "CC(=O)CC(=N)[NH-]", "electron_affinity_kj_per_mol": 239}
{"radical": "CC(=O)NCC([NH])=N", "anion": "CC(=O)NCC(=N)[NH-]", "electron_affinity_kj_per_mol": 257}
{"radical": "CC(=O)[N]CC(=N)N", "anion": "CC(=O)[N-]CC(=N)N", "electron_affinity_kj_per_mol": 310}